**Electron affinities of radicals (calculated, gas phase, 298.15 K, ±0.02 eV)**

radical: anion | electron affinity (eV)
- [C]#CC1CCC(CC)CC1: [C-]#CC1CCC(CC)CC1 | 2.949
- [C]#CC1CCC(N)CC1: [C-]#CC1CCC(N)CC1 | 3.008
- C#CC1CCC([NH])CC1: C#CC1CCC([NH-])CC1 | 0.994
- [C]#CC1CCC(NC(C)=O)CC1: [C-]#CC1CCC(NC(C)=O)CC1 | 3.161
- C#CC1CCC([N]C(C)=O)CC1: C#CC1CCC([N-]C(C)=O)CC1 | 2.824
- C#CC1CCC(NC([CH2])=O)CC1: C#CC1CCC(NC([CH2-])=O)CC1 | 1.601
- [C]#CC1CCC([N+](=O)[O-])CC1: [C-]#CC1CCC([N+](=O)[O-])CC1 | 3.268
- [C]#CC1CCC(c2ccccc2)CC1: [C-]#CC1CCC(c2ccccc2)CC1 | 3.068
- [C]#CC1CCCCC1: [C-]#CC1CCCCC1 | 2.923